Isomers of C12H14O (calculated, gas phase, 298.15 K, ±1 kJ/mol):

isomer: relative enthalpy (kJ/mol)
C=C(C)/C(=C/c1ccco1)C1CC1: 0.0
C=C(C)/C(=C\c1ccco1)C1CC1: 8.1